Proton affinities of C#Cc1ccc(S)cn1, calculated (isolated molecules, 298.15 K, machine-learned potential, ±2 kJ/mol):

ion formed,atom,proton affinity (kJ/mol)
C#Cc1ccc(S)c[nH+]1,N,926.4
C#Cc1ccc([SH2+])cn1,S,760.7